Conformers, computed (isolated molecules, atoms numbered as in the SMILES, hydrogens last, machine-learned potential, ±0.004 eV)

C[Si](C)(C)C/C=C/c1ccc(C(F)(F)F)cc1

conformer,shape,ΔE (eV)
1,C1-Si2-C5-C6 -68°; Si2-C5-C6-C7 103°; C6-C7-C8-C9 18°; C10-C11-C12-F13 49°,0.000
2,C1-Si2-C5-C6 55°; Si2-C5-C6-C7 101°; C6-C7-C8-C9 -166°; C10-C11-C12-F13 -69°,0.001
3,C1-Si2-C5-C6 64°; Si2-C5-C6-C7 -8°; C6-C7-C8-C9 157°; C10-C11-C12-F13 0°,0.132

O=C(Cc1ccncc1)OCC1CC1

conformer,shape,ΔE (eV)
1,O1-C2-C3-C4 95°; C2-C3-C4-C5 -65°; O1-C2-O10-C11 -8°; C2-O10-C11-C12 -93°; O10-C11-C12-C13 151°,0.000
2,O1-C2-C3-C4 99°; C2-C3-C4-C5 -81°; O1-C2-O10-C11 -8°; C2-O10-C11-C12 -92°; O10-C11-C12-C13 84°,0.000
3,O1-C2-C3-C4 97°; C2-C3-C4-C5 109°; O1-C2-O10-C11 -4°; C2-O10-C11-C12 -75°; O10-C11-C12-C13 -144°,0.005
4,O1-C2-C3-C4 -96°; C2-C3-C4-C5 -98°; O1-C2-O10-C11 0°; C2-O10-C11-C12 -96°; O10-C11-C12-C13 84°,0.018
5,O1-C2-C3-C4 95°; C2-C3-C4-C5 -82°; O1-C2-O10-C11 -1°; C2-O10-C11-C12 -178°; O10-C11-C12-C13 83°,0.020

OC(O)/C=C/c1cccs1

conformer,shape,ΔE (eV)
1,H11-O1-C2-O3 -56°; O1-C2-O3-H13 -68°; O1-C2-C4-C5 0°; C4-C5-C6-C7 -180°,0.000
2,H11-O1-C2-O3 -63°; O1-C2-O3-H13 -60°; O1-C2-C4-C5 19°; C4-C5-C6-C7 -179°,0.015
3,H11-O1-C2-O3 -56°; O1-C2-O3-H13 -67°; O1-C2-C4-C5 -1°; C4-C5-C6-C7 1°,0.050
4,H11-O1-C2-O3 54°; O1-C2-O3-H13 66°; O1-C2-C4-C5 131°; C4-C5-C6-C7 178°,0.050
5,H11-O1-C2-O3 63°; O1-C2-O3-H13 59°; O1-C2-C4-C5 -18°; C4-C5-C6-C7 -4°,0.061